## Enthalpies of homolysis (computed, gas phase, 298.15 K, ±0.02 eV)

### CC(=O)OC(CCCl)C1CC1

| bond | radicals formed | enthalpy of homolysis (eV) |
| --- | --- | --- |
| C-C | [CH3] + O=[C]OC(CCCl)C1CC1 | 4.083 |
| C-O | C[C]=O + [O]C(CCCl)C1CC1 | 4.345 |
| C-O | CC([O])=O + ClCC[CH]C1CC1 | 3.857 |
| C-C | CC(=O)O[CH]C1CC1 + [CH2]CCl | 3.816 |
| C-C | [CH2]C(OC(C)=O)C1CC1 + [CH2]Cl | 3.914 |
| C-Cl | [CH2]CC(OC(C)=O)C1CC1 + [Cl] | 3.714 |
| C-C | CC(=O)O[CH]CCCl + [CH]1CC1 | 4.309 |
| C-H | [CH2]C(=O)OC(CCCl)C1CC1 + [H] | 4.335 |
| C-H | CC(=O)O[C](CCCl)C1CC1 + [H] | 4.283 |
| C-H | CC(=O)OC([CH]CCl)C1CC1 + [H] | 4.332 |
| C-H | CC(=O)OC(C[CH]Cl)C1CC1 + [H] | 4.263 |
| C-H | CC(=O)OC(CCCl)[C]1CC1 + [H] | 4.658 |
| C-H | CC(=O)OC(CCCl)C1[CH]C1 + [H] | 4.730 |

### CN(C)C=CC#N

| bond | radicals formed | enthalpy of homolysis (eV) |
| --- | --- | --- |
| C-N | [CH3] + C[N]C=CC#N | 3.045 |
| C-N | C[N]C + [CH]=CC#N | 4.453 |
| C-C | [CH]=CN(C)C + [C]#N | 5.956 |
| C-H | [CH2]N(C)C=CC#N + [H] | 3.962 |
| C-H | CN(C)[C]=CC#N + [H] | 4.628 |
| C-H | CN(C)C=[C]C#N + [H] | 4.685 |